Calculated proton affinities (isolated molecules, 298.15 K, ±2 kJ/mol)

C1CCc2[nH]nnc2C1

ion formed            atom  proton affinity (kJ/mol)
C1CCc2[nH+]n[nH]c2C1  N     940.2
C1CCc2[nH][nH+]nc2C1  N     891.1

C=Cc1cn[nH]n1

ion formed         atom  proton affinity (kJ/mol)
C=Cc1cn[nH][nH+]1  N     846.3
C=Cc1c[nH+][nH]n1  N     838.6

CS(=O)(=O)C1CC(=O)N(C(F)(F)F)C1

ion formed                           atom  proton affinity (kJ/mol)
CS(=O)(=O)C1CC(=[OH+])N(C(F)(F)F)C1  O     830.8
CS(=O)(=[OH+])C1CC(=O)N(C(F)(F)F)C1  O     775.0